Conformers, calculated (gas phase, atoms numbered as in the SMILES, hydrogens last, ±0.4 kJ/mol):

CC(=O)Cc1ccnc(CC(C)=O)n1

{"conformer": "1", "shape": "C1-C2-C4-C5 -70°; C2-C4-C5-C6 -85°; N8-C9-C10-C11 100°; C9-C10-C11-C12 -174°", "energy_above_the_lowest_kj_per_mol": 0.00}
{"conformer": "2", "shape": "C1-C2-C4-C5 -86°; C2-C4-C5-C6 -95°; N8-C9-C10-C11 109°; C9-C10-C11-C12 -41°", "energy_above_the_lowest_kj_per_mol": 2.97}
{"conformer": "3", "shape": "C1-C2-C4-C5 -86°; C2-C4-C5-C6 -90°; N8-C9-C10-C11 104°; C9-C10-C11-C12 -42°", "energy_above_the_lowest_kj_per_mol": 2.99}
{"conformer": "4", "shape": "C1-C2-C4-C5 -84°; C2-C4-C5-C6 -86°; N8-C9-C10-C11 -91°; C9-C10-C11-C12 179°", "energy_above_the_lowest_kj_per_mol": 3.34}

CC(=O)Cc1ccncn1

{"conformer": "1", "shape": "C1-C2-C4-C5 -85°; C2-C4-C5-C6 -84°", "energy_above_the_lowest_kj_per_mol": 0.00}
{"conformer": "2", "shape": "C1-C2-C4-C5 35°; C2-C4-C5-C6 -123°", "energy_above_the_lowest_kj_per_mol": 5.19}
{"conformer": "3", "shape": "C1-C2-C4-C5 -41°; C2-C4-C5-C6 129°", "energy_above_the_lowest_kj_per_mol": 5.33}

CC(=O)Cc1nccc(-c2ccc(C#N)cc2)n1

{"conformer": "1", "shape": "C1-C2-C4-C5 -174°; C2-C4-C5-N6 91°; C8-C9-C10-C11 25°", "energy_above_the_lowest_kj_per_mol": 0.00}
{"conformer": "2", "shape": "C1-C2-C4-C5 -179°; C2-C4-C5-N6 96°; C8-C9-C10-C11 -154°", "energy_above_the_lowest_kj_per_mol": 0.02}
{"conformer": "3", "shape": "C1-C2-C4-C5 -178°; C2-C4-C5-N6 -96°; C8-C9-C10-C11 156°", "energy_above_the_lowest_kj_per_mol": 0.03}
{"conformer": "4", "shape": "C1-C2-C4-C5 37°; C2-C4-C5-N6 -100°; C8-C9-C10-C11 -161°", "energy_above_the_lowest_kj_per_mol": 1.99}
{"conformer": "5", "shape": "C1-C2-C4-C5 -58°; C2-C4-C5-N6 143°; C8-C9-C10-C11 161°", "energy_above_the_lowest_kj_per_mol": 2.50}

CC(=O)Cc1nccc(-c2ccc(N)cc2)n1

{"conformer": "1", "shape": "C1-C2-C4-C5 37°; C2-C4-C5-N6 -110°; C8-C9-C10-C11 -165°; C12-C13-N14-H27 -25°", "energy_above_the_lowest_kj_per_mol": 0.00}
{"conformer": "2", "shape": "C1-C2-C4-C5 -42°; C2-C4-C5-N6 117°; C8-C9-C10-C11 13°; C12-C13-N14-H27 158°", "energy_above_the_lowest_kj_per_mol": 0.03}
{"conformer": "3", "shape": "C1-C2-C4-C5 -39°; C2-C4-C5-N6 104°; C8-C9-C10-C11 -173°; C12-C13-N14-H27 -25°", "energy_above_the_lowest_kj_per_mol": 0.07}
{"conformer": "4", "shape": "C1-C2-C4-C5 -43°; C2-C4-C5-N6 124°; C8-C9-C10-C11 -11°; C12-C13-N14-H27 -158°", "energy_above_the_lowest_kj_per_mol": 0.10}
{"conformer": "5", "shape": "C1-C2-C4-C5 -37°; C2-C4-C5-N6 103°; C8-C9-C10-C11 -171°; C12-C13-N14-H27 24°", "energy_above_the_lowest_kj_per_mol": 0.13}

CC(=O)Cc1nccc(B(O)O)n1

{"conformer": "1", "shape": "C1-C2-C4-C5 84°; C2-C4-C5-N6 -79°; C8-C9-B10-O11 -1°; C9-B10-O11-H21 180°; C9-B10-O12-H22 -1°; hydrogen bond O12-H···N13 2.24 Å", "energy_above_the_lowest_kj_per_mol": 0.00}
{"conformer": "2", "shape": "C1-C2-C4-C5 37°; C2-C4-C5-N6 70°; C8-C9-B10-O11 179°; C9-B10-O11-H21 0°; C9-B10-O12-H22 180°; hydrogen bond O11-H···N13 2.26 Å", "energy_above_the_lowest_kj_per_mol": 0.16}
{"conformer": "3", "shape": "C1-C2-C4-C5 85°; C2-C4-C5-N6 -78°; C8-C9-B10-O11 -2°; C9-B10-O11-H21 0°; C9-B10-O12-H22 0°; hydrogen bond O12-H···N13 2.21 Å", "energy_above_the_lowest_kj_per_mol": 16.23}
{"conformer": "4", "shape": "C1-C2-C4-C5 -74°; C2-C4-C5-N6 91°; C8-C9-B10-O11 2°; C9-B10-O11-H21 0°; C9-B10-O12-H22 0°; hydrogen bond O12-H···N13 2.22 Å", "energy_above_the_lowest_kj_per_mol": 16.34}
{"conformer": "5", "shape": "C1-C2-C4-C5 -30°; C2-C4-C5-N6 -76°; C8-C9-B10-O11 1°; C9-B10-O11-H21 -180°; C9-B10-O12-H22 -180°", "energy_above_the_lowest_kj_per_mol": 32.04}

CC(=O)Cc1nccc(CC(=O)O)n1

{"conformer": "1", "shape": "C1-C2-C4-C5 -169°; C2-C4-C5-N6 111°; C8-C9-C10-C11 -121°; C9-C10-C11-O12 144°; C10-C11-O13-H24 5°; hydrogen bond O13-H···N14 1.91 Å", "energy_above_the_lowest_kj_per_mol": 0.00}
{"conformer": "2", "shape": "C1-C2-C4-C5 36°; C2-C4-C5-N6 81°; C8-C9-C10-C11 -131°; C9-C10-C11-O12 140°; C10-C11-O13-H24 8°; hydrogen bond O13-H···N14 1.82 Å", "energy_above_the_lowest_kj_per_mol": 1.78}
{"conformer": "3", "shape": "C1-C2-C4-C5 90°; C2-C4-C5-N6 -77°; C8-C9-C10-C11 -134°; C9-C10-C11-O12 142°; C10-C11-O13-H24 8°; hydrogen bond O13-H···N14 1.82 Å", "energy_above_the_lowest_kj_per_mol": 1.95}
{"conformer": "4", "shape": "C1-C2-C4-C5 28°; C2-C4-C5-N6 85°; C8-C9-C10-C11 -101°; C9-C10-C11-O12 6°; C10-C11-O13-H24 -179°", "energy_above_the_lowest_kj_per_mol": 2.54}
{"conformer": "5", "shape": "C1-C2-C4-C5 59°; C2-C4-C5-N6 -92°; C8-C9-C10-C11 -132°; C9-C10-C11-O12 141°; C10-C11-O13-H24 8°; hydrogen bond O13-H···N14 1.84 Å", "energy_above_the_lowest_kj_per_mol": 3.01}